## Conformers (computed, gas phase, atoms numbered as in the SMILES, hydrogens last, ±0.1 kcal/mol)

### C[C@H]1NC[C@H]2CC[C@@H](S(=O)(=O)CCl)C[C@H]2[C@@H](C(N)=O)CN1P(C)C

| conformer | shape | energy above the lowest (kcal/mol) |
| --- | --- | --- |
| 1 | C7-C8-S9-O10 -67°; C8-S9-C12-Cl13 -86°; C15-C16-C17-N18 -172°; C16-C17-N18-H44 -4°; C20-N21-P22-C23 143°; C4 on C5 axial; S9 on C8 equatorial; C16 on C15 equatorial | 0.00 |
| 2 | C7-C8-S9-O10 -31°; C8-S9-C12-Cl13 -63°; C15-C16-C17-N18 -95°; C16-C17-N18-H44 175°; C20-N21-P22-C23 65°; C4 on C5 axial; S9 on C8 equatorial; C16 on C15 equatorial | 0.49 |
| 3 | C7-C8-S9-O10 -33°; C8-S9-C12-Cl13 -65°; C15-C16-C17-N18 -155°; C16-C17-N18-H44 10°; C20-N21-P22-C23 58°; C4 on C5 axial; S9 on C8 equatorial; C16 on C15 equatorial | 0.52 |
| 4 | C7-C8-S9-O10 -179°; C8-S9-C12-Cl13 77°; C15-C16-C17-N18 -174°; C16-C17-N18-H44 12°; C20-N21-P22-C23 57°; C4 on C5 axial; S9 on C8 equatorial; C16 on C15 equatorial | 0.75 |
| 5 | C7-C8-S9-O10 41°; C8-S9-C12-Cl13 178°; C15-C16-C17-N18 -165°; C16-C17-N18-H44 -9°; C20-N21-P22-C23 -124° | 1.63 |

### C[C@H]1NC[C@H]2CCC[C@H]2N1

| conformer | shape | energy above the lowest (kcal/mol) |
| --- | --- | --- |
| 1 | C1 on C2 equatorial; C6 on C5 axial; C8 on C9 equatorial | 0.00 |
| 2 | C1 on C2 equatorial; C6 on C5 axial; C8 on C9 equatorial | 1.94 |
| 3 | differs in other angles | 5.26 |
| 4 | differs in other angles | 5.35 |
| 5 | C1 on C2 axial; C6 on C5 equatorial; C8 on C9 axial | 6.96 |

### C[C@H]1NC[C@H]2CCC[C@@H]2N1

| conformer | shape | energy above the lowest (kcal/mol) |
| --- | --- | --- |
| 1 | differs in other angles | 0.00 |
| 2 | differs in other angles | 0.75 |
| 3 | differs in other angles | 2.60 |

### C[C@H]1NC[C@@H]2CCC[C@H]2N1

| conformer | shape | energy above the lowest (kcal/mol) |
| --- | --- | --- |
| 1 | C1 on C2 equatorial; C6 on C5 equatorial; C8 on C9 equatorial | 0.00 |
| 2 | C1 on C2 equatorial; C6 on C5 equatorial; C8 on C9 equatorial | 1.66 |